## Computed geometry (gas phase, Å, at the energy minimum)

27
C13H13Cl
C -0.14 -2.59 -0.64
H -0.60 0.13 -1.01
H 0.78 -3.95 0.75
C -0.82 -2.50 -1.86
H -0.94 -5.78 -2.72
C -0.07 -0.14 -0.10
H -0.45 2.51 -0.41
C -0.04 -5.00 -0.93
C 0.49 3.32 1.37
C 0.32 0.94 0.76
C 0.08 2.25 0.50
H 1.00 3.04 2.28
H 1.33 6.45 1.49
C 0.73 5.71 2.01
C 0.25 -3.86 -0.19
H -1.13 -1.54 -2.24
C -1.11 -3.64 -2.60
H 0.27 -5.97 -0.56
C 0.20 -1.43 0.17
C 0.28 4.62 1.11
H 0.73 -1.65 1.10
H -1.64 -3.56 -3.54
H -0.25 4.92 0.21
Cl -0.67 6.62 2.67
H 1.28 5.32 2.86
H 0.84 0.68 1.68
C -0.72 -4.90 -2.14

Structure: ClC/C=C/C=C/C=C/c1ccccc1

27
C13H13Cl
H -1.57 -2.10 2.37
C -1.20 -3.55 0.11
H 1.05 4.65 -1.88
C 0.79 5.17 -0.97
H -1.29 -5.24 -1.20
Cl 2.28 6.00 -0.38
C -0.41 0.67 0.68
C 0.78 -2.20 -0.04
C 0.19 2.92 -0.11
C -0.47 -2.43 0.53
C 0.26 4.24 0.07
C 1.28 -3.04 -1.03
H -0.06 4.68 1.00
H -1.41 0.24 2.54
H -0.66 2.42 1.82
H -2.16 -3.76 0.56
H 0.09 5.97 -1.20
C -0.71 -4.39 -0.88
H 2.25 -2.85 -1.45
H 1.38 -1.38 0.32
C -0.33 2.00 0.88
C -1.03 -1.58 1.59
H 0.92 -4.79 -2.23
H 0.53 2.49 -1.05
C -0.97 -0.23 1.67
H -0.08 0.25 -0.26
C 0.53 -4.14 -1.46

Structure: ClC/C=C/C=C/C=C\c1ccccc1

27
C13H13Cl
H 2.65 -1.47 -0.54
C 0.11 -0.44 -0.89
C -1.97 0.99 -0.96
H 4.75 -2.53 -0.51
H -0.97 0.00 -2.61
H -2.57 3.39 1.37
H -5.29 1.58 -1.40
C -2.77 2.68 0.58
H -4.86 3.17 0.45
C 3.62 -2.01 1.22
H 3.59 -2.04 2.31
C 1.39 -0.98 1.18
C -4.06 2.56 0.06
C 2.59 -1.50 0.54
C 4.83 -2.56 0.57
C -4.30 1.67 -0.98
C -1.74 1.91 0.07
H 1.40 -0.99 2.26
C 0.31 -0.48 0.55
Cl 6.28 -1.59 1.01
C -3.26 0.90 -1.49
H 0.81 -1.00 -1.49
H -3.45 0.21 -2.30
H -0.50 -0.11 1.17
H -0.73 2.03 0.46
H 5.05 -3.57 0.90
C -0.91 0.16 -1.53

Structure: ClC/C=C/C=C\C=C/c1ccccc1

29
C14H13ClO
H -1.58 2.75 -2.37
H 0.52 -0.47 6.26
C 0.74 -1.75 2.62
C -0.67 0.87 -1.84
H -1.14 2.03 -0.14
Cl 1.67 -3.07 6.27
H -1.38 0.33 -5.78
O 0.00 -0.46 -4.41
H -0.29 0.94 4.40
C 1.19 -2.54 3.66
C 0.58 -0.82 5.24
H 1.60 -3.52 3.47
C -1.19 1.73 -4.14
C -0.28 0.40 1.80
C -0.72 1.10 -0.51
C 0.20 -0.48 2.87
C -0.23 0.17 0.48
H 1.44 1.06 -4.74
H -1.63 2.55 -4.70
H -0.70 1.35 2.13
C 1.11 -2.08 4.97
C 0.73 0.43 -5.25
C 0.13 -0.04 4.19
H 1.05 0.00 -6.20
C -0.70 0.63 -4.99
H -0.26 -0.06 -2.21
H 0.80 -2.12 1.61
H 0.19 -0.76 0.10
C -1.17 1.83 -2.80

Structure: Clc1ccc(/C=C/C=C/C=C\[C@H]2CO2)cc1